Tautomeric equilibria, calculated (gas phase, 298.15 K, from a machine-learned potential, ±0.02 eV)

tautomer A: tautomer B | ΔH (A to B) (eV) | ΔG (A to B) (eV)
O=C(CS)CC=CC(F)(F)F: O=C(C=CCC(F)(F)F)CS | -0.152 | -0.152
OC(C=S)CC=CC(F)(F)F: O=C(C=CCC(F)(F)F)CS | -0.689 | -0.714
OC(=CS)CC=CC(F)(F)F: O=C(C=CCC(F)(F)F)CS | -0.387 | -0.409
OC(=CC=CC(F)(F)F)CS: O=C(C=CCC(F)(F)F)CS | -0.277 | -0.301
O=C(CC=CC(F)(F)F)C[N+](=O)[O-]: O=C(C=CCC(F)(F)F)C[N+](=O)[O-] | -0.140 | -0.119
O=C(C=CCC(F)(F)F)C=[N+]([O-])O: O=C(C=CCC(F)(F)F)C[N+](=O)[O-] | -0.348 | -0.348
[O-][N+](O)=C=C(O)C=CCC(F)(F)F: O=C(C=CCC(F)(F)F)C[N+](=O)[O-] | -1.998 | -2.002
O=[N+]([O-])C=C(O)C=CCC(F)(F)F: O=C(C=CCC(F)(F)F)C[N+](=O)[O-] | 0.125 | 0.082
O=C(CC=CC(F)(F)F)Cc1ccccc1: O=C(C=CCC(F)(F)F)Cc1ccccc1 | -0.125 | -0.128
OC(=CC=CC(F)(F)F)Cc1ccccc1: O=C(C=CCC(F)(F)F)Cc1ccccc1 | -0.330 | -0.331
OC(C=CCC(F)(F)F)=Cc1ccccc1: O=C(C=CCC(F)(F)F)Cc1ccccc1 | -0.198 | -0.212
OC(=Cc1ccccc1)CC=CC(F)(F)F: O=C(C=CCC(F)(F)F)Cc1ccccc1 | -0.452 | -0.460